Computed reaction enthalpies from bond strengths (gas phase, 298.15 K, bond dissociation enthalpies in kJ/mol, ±3 kJ/mol):

CC1(c2ccc(Cl)cc2)OCCO1 + chlorine (ClCl) -> hydrogen chloride (Cl) + CC1(c2ccc(Cl)cc2)OCC(Cl)O1; broken H-C in CC1(c2ccc(Cl)cc2)OCCO1 399, Cl-Cl in chlorine (ClCl) 242; formed H-Cl in hydrogen chloride (Cl) 431, C-Cl in CC1(c2ccc(Cl)cc2)OCC(Cl)O1 346; ΔH 641 - 777 = -136 kJ/mol